Conformers, computed (isolated molecules, atoms numbered as in the SMILES, hydrogens last, ±0.004 eV)

CS[C@H]1C[C@@H](C#N)C(=O)O1:

| conformer | shape | ΔE (eV) |
| --- | --- | --- |
| 1 | C1-S2-C3-C4 174° | 0.000 |
| 2 | C1-S2-C3-C4 -60° | 0.027 |
| 3 | C1-S2-C3-C4 71° | 0.151 |

O=C(CF)CC1CCC1:

| conformer | shape | ΔE (eV) |
| --- | --- | --- |
| 1 | O1-C2-C3-F4 178°; O1-C2-C5-C6 4°; C2-C5-C6-C7 173° | 0.000 |
| 2 | O1-C2-C3-F4 -172°; O1-C2-C5-C6 -104°; C2-C5-C6-C7 169° | 0.022 |
| 3 | O1-C2-C3-F4 178°; O1-C2-C5-C6 4°; C2-C5-C6-C7 75° | 0.034 |
| 4 | O1-C2-C3-F4 -167°; O1-C2-C5-C6 -91°; C2-C5-C6-C7 -175° | 0.039 |
| 5 | O1-C2-C3-F4 174°; O1-C2-C5-C6 101°; C2-C5-C6-C7 -169° | 0.050 |

CP(C)CSC(=O)CCCO:

| conformer | shape | ΔE (eV) |
| --- | --- | --- |
| 1 | C1-P2-C4-S5 68°; P2-C4-S5-C6 -104°; C4-S5-C6-O7 -1°; S5-C6-C8-C9 -151°; C6-C8-C9-C10 64° | 0.000 |
| 2 | C1-P2-C4-S5 -51°; P2-C4-S5-C6 -173°; C4-S5-C6-O7 -3°; S5-C6-C8-C9 -104°; C6-C8-C9-C10 -71°; hydrogen bond O11-H···O7 1.96 Å | 0.015 |
| 3 | C1-P2-C4-S5 77°; P2-C4-S5-C6 -169°; C4-S5-C6-O7 -3°; S5-C6-C8-C9 -108°; C6-C8-C9-C10 -70°; hydrogen bond O11-H···O7 1.95 Å | 0.028 |
| 4 | C1-P2-C4-S5 173°; P2-C4-S5-C6 -105°; C4-S5-C6-O7 1°; S5-C6-C8-C9 -173°; C6-C8-C9-C10 180° | 0.050 |
| 5 | C1-P2-C4-S5 175°; P2-C4-S5-C6 -177°; C4-S5-C6-O7 -1°; S5-C6-C8-C9 -124°; C6-C8-C9-C10 -179° | 0.090 |